**Reaction thermochemistry, computed (isolated molecules, 298.15 K, ±2 kJ/mol)**

| reaction | reaction enthalpy (kJ/mol) |
| --- | --- |
| N#CCCOC=CBr + hydrogen bromide (Br) → N#CCCOCC(Br)Br | -52.6 |
| N#CCCOC=CBr + hydrogen ([H][H]) → N#CCCOCCBr | -122.5 |
| N#CCCOC=CBr + water (O) → N#CCCOCC(O)Br | -53.8 |
| N#CCCOC=CBr + 1,3-butadiene (C=CC=C) → N#CCCOC1CC=CCC1Br | -180.2 |
| N#CCCOC=CBr + water (O) → N#CCCOC(O)CBr | -80.8 |
| N#CCCOC=CBr + bromine (BrBr) → N#CCCOC(Br)C(Br)Br | -104.5 |
| N#CCCOC=CBr + hydrogen chloride (Cl) → N#CCCOC(Cl)CBr | -77.0 |
| N#CCCOC=CBr + water (O) → NC(=O)CCOC=CBr | -82.4 |